# Bond dissociation enthalpies, computed (gas phase, 298.15 K, machine-learned potential, ±2 kJ/mol)

## CC(C)(S)CCl

bond: radicals formed; bond dissociation enthalpy (kJ/mol)
C-C: [CH3] (methyl radical) + C[C](S)CCl; 346
C-S: C[C](C)CCl + [SH] (sulfanyl radical); 297
C-C: C[C](C)S + [CH2]Cl; 346
C-Cl: [CH2]C(C)(C)S + [Cl] (chlorine atom); 353
C-H: [CH2]C(C)(S)CCl + [H] (hydrogen atom); 429
S-H: CC(C)([S])CCl + [H] (hydrogen atom); 369
C-H: CC(C)(S)[CH]Cl + [H] (hydrogen atom); 410

## CC(C)(S)CN

C-C: [CH3] (methyl radical) + C[C](S)CN; 346
C-S: C[C](C)CN + [SH] (sulfanyl radical); 312
C-C: C[C](C)S + [CH2]N; 322
C-N: [CH2]C(C)(C)S + [NH2] (amino radical); 358
C-H: [CH2]C(C)(S)CN + [H] (hydrogen atom); 421
S-H: CC(C)([S])CN + [H] (hydrogen atom); 368
C-H: CC(C)(S)[CH]N + [H] (hydrogen atom); 383
N-H: CC(C)(S)C[NH] + [H] (hydrogen atom); 416

## CC(C)(S)CO

C-C: [CH3] (methyl radical) + C[C](S)CO; 358
C-S: C[C](C)CO + [SH] (sulfanyl radical); 315
C-C: C[C](C)S + [CH2]O; 345
C-O: [CH2]C(C)(C)S + [OH] (hydroxyl radical); 399
C-H: [CH2]C(C)(S)CO + [H] (hydrogen atom); 424
S-H: CC(C)([S])CO + [H] (hydrogen atom); 368
C-H: CC(C)(S)[CH]O + [H] (hydrogen atom); 397
O-H: CC(C)(S)C[O] + [H] (hydrogen atom); 444

## CC(C)(S)C[N+](=O)[O-]

C-C: [CH3] (methyl radical) + C[C](S)C[N+](=O)[O-]; 343
C-S: C[C](C)C[N+](=O)[O-] + [SH] (sulfanyl radical); 296
C-C: C[C](C)S + [CH2][N+](=O)[O-]; 348
C-H: [CH2]C(C)(S)C[N+](=O)[O-] + [H] (hydrogen atom); 427
S-H: CC(C)([S])C[N+](=O)[O-] + [H] (hydrogen atom); 369
C-H: CC(C)(S)[CH][N+](=O)[O-] + [H] (hydrogen atom); 403
C-N: [CH2]C(C)(C)S + O=[N+][O-]; 250

## CC(C)C(C)(C)CCN

C-C: [CH3] (methyl radical) + C[CH]C(C)(C)CCN; 359
C-C: C[CH]C (isopropyl radical) + C[C](C)CCN; 340
C-C: C[C](CCN)C(C)C + [CH3] (methyl radical); 354
C-C: C[C](C)C(C)C + [CH2]CN; 352
C-C: [CH2]C(C)(C)C(C)C + [CH2]N; 337
C-N: [CH2]CC(C)(C)C(C)C + [NH2] (amino radical); 353
C-H: [CH2]C(C)C(C)(C)CCN + [H] (hydrogen atom); 422
C-H: C[C](C)C(C)(C)CCN + [H] (hydrogen atom); 401
C-H: [CH2]C(C)(CCN)C(C)C + [H] (hydrogen atom); 426
C-H: CC(C)C(C)(C)[CH]CN + [H] (hydrogen atom); 414
C-H: CC(C)C(C)(C)C[CH]N + [H] (hydrogen atom); 381
N-H: CC(C)C(C)(C)CC[NH] + [H] (hydrogen atom); 418

## CC(C)C(C)(C)CCO

C-C: [CH3] (methyl radical) + C[CH]C(C)(C)CCO; 359
C-C: C[CH]C (isopropyl radical) + C[C](C)CCO; 340
C-C: C[C](CCO)C(C)C + [CH3] (methyl radical); 350
C-C: C[C](C)C(C)C + [CH2]CO; 351
C-C: [CH2]C(C)(C)C(C)C + [CH2]O; 355
C-O: [CH2]CC(C)(C)C(C)C + [OH] (hydroxyl radical); 388
C-H: [CH2]C(C)C(C)(C)CCO + [H] (hydrogen atom); 423
C-H: C[C](C)C(C)(C)CCO + [H] (hydrogen atom); 401
C-H: [CH2]C(C)(CCO)C(C)C + [H] (hydrogen atom); 423
C-H: CC(C)C(C)(C)[CH]CO + [H] (hydrogen atom); 416
C-H: CC(C)C(C)(C)C[CH]O + [H] (hydrogen atom); 393
O-H: CC(C)C(C)(C)CC[O] + [H] (hydrogen atom); 437

## CC(C)CC(C)(C)C=O

C-C: [CH3] (methyl radical) + C[CH]CC(C)(C)C=O; 364
C-C: C[CH]C (isopropyl radical) + [CH2]C(C)(C)C=O; 361
C-C: [CH2]C(C)C + C[C](C)C=O; 312
C-C: C[C](C=O)CC(C)C + [CH3] (methyl radical); 314
C-C: C[C](C)CC(C)C + [CH]=O (formyl radical); 336
C-H: [CH2]C(C)CC(C)(C)C=O + [H] (hydrogen atom); 423
C-H: C[C](C)CC(C)(C)C=O + [H] (hydrogen atom); 401
C-H: CC(C)[CH]C(C)(C)C=O + [H] (hydrogen atom); 411
C-H: [CH2]C(C)(C=O)CC(C)C + [H] (hydrogen atom); 424
C-H: CC(C)CC(C)(C)[C]=O + [H] (hydrogen atom); 373

## CC(C)CC(C)(C)CN

C-C: [CH3] (methyl radical) + C[CH]CC(C)(C)CN; 358
C-C: C[CH]C (isopropyl radical) + [CH2]C(C)(C)CN; 354
C-C: [CH2]C(C)C + C[C](C)CN; 351
C-C: C[C](CN)CC(C)C + [CH3] (methyl radical); 353
C-C: C[C](C)CC(C)C + [CH2]N; 320
C-N: [CH2]C(C)(C)CC(C)C + [NH2] (amino radical); 355
C-H: [CH2]C(C)CC(C)(C)CN + [H] (hydrogen atom); 421
C-H: C[C](C)CC(C)(C)CN + [H] (hydrogen atom); 393
C-H: CC(C)[CH]C(C)(C)CN + [H] (hydrogen atom); 406
C-H: [CH2]C(C)(CN)CC(C)C + [H] (hydrogen atom); 422
C-H: CC(C)CC(C)(C)[CH]N + [H] (hydrogen atom); 383
N-H: CC(C)CC(C)(C)C[NH] + [H] (hydrogen atom); 413